Bond dissociation enthalpies of CC(OS(C)(=O)=O)C(C)(C)C, computed (isolated molecules, 298.15 K, machine-learned potential, ±2 kJ/mol)

bond: radicals formed; bond dissociation enthalpy (kJ/mol)
C-S: CC(O[S](=O)=O)C(C)(C)C + methyl radical ([CH3]); 326.5
O-S: CC([O])C(C)(C)C + C[S](=O)=O; 346.5
C-C: C[CH]OS(C)(=O)=O + tert-butyl radical (C[C](C)C); 361.6
C-C: C[C](C)C(C)OS(C)(=O)=O + methyl radical ([CH3]); 363.8
C-O: C[CH]C(C)(C)C + CS([O])(=O)=O; 378.3
C-C: methyl radical ([CH3]) + CC(C)(C)[CH]OS(C)(=O)=O; 378.6
C-H: C[C](OS(C)(=O)=O)C(C)(C)C + hydrogen atom ([H]); 413.8
C-H: [CH2]C(OS(C)(=O)=O)C(C)(C)C + hydrogen atom ([H]); 427.0
C-H: [CH2]C(C)(C)C(C)OS(C)(=O)=O + hydrogen atom ([H]); 427.5
C-H: [CH2]S(=O)(=O)OC(C)C(C)(C)C + hydrogen atom ([H]); 437.4